Enthalpies of isomers (calculated, gas phase, 298.15 K):

C9H9N3O3S (±0.3 kcal/mol)

isomer: enthalpy above the lowest of these (kcal/mol)
- COC(=O)[C@]1(N)Oc2scnc2C[C@H]1C#N: 0.0
- COC(=O)[C@]1(N)Oc2scnc2C[C@@H]1C#N: 2.3

C7H10N2O3 (±0.2 kcal/mol)

- CC(=O)CCC(=O)/N=C/C(N)=O: 0.0
- CC(=O)CCC(=O)/N=C\C(N)=O: 2.4

C8H17NSi (±0.2 kcal/mol)

- C=CC/C(=N\C)[Si](C)(C)C: 0.0
- C=CC/C(=N/C)[Si](C)(C)C: 0.7

C10H11N2OP (±0.6 kcal/mol)

- CP(C)c1ccc2cnc(O)nc2c1: 0.0
- CP(C)c1nccc(-c2ccco2)n1: 27.5
- CP(C)c1ccc(/C=N/O)cc1C#N: 52.1

C9H8FNOS (±0.6 kcal/mol)

- NC(=O)CC(=S)c1ccc(F)cc1: 0.0
- NC(=O)C(=S)Cc1ccc(F)cc1: 3.4
- O=C1N[C@H](c2ccc(F)cc2)[C@H]1S: 13.0

C10H17N (±0.2 kcal/mol)

- NC/C(=C/C1CCC1)C1CC1: 0.0
- NC/C(=C\C1CCC1)C1CC1: 0.4

C5H10N2OSi (±0.19 kcal/mol)

- N#C[C@](N)([SiH3])C[C@H]1CO1: 0.0
- N#C[C@](N)([SiH3])C[C@@H]1CO1: 0.2

C6H7ClO (±0.4 kcal/mol)

- C=C/C=C(\C)C(=O)Cl: 0.0
- C=C/C=C(/C=O)CCl: 11.3
- C#CC[C@H](C=O)CCl: 30.3
- C#C[C@H](CCl)CC=O: 30.5